**Computed reaction energies (gas phase, 298.15 K, ±3 kJ/mol)**

reaction	type	reaction enthalpy (kJ/mol)	Gibbs energy of reaction (kJ/mol)
O=[N+]([O-])c1cccc(CCBr)c1 + N = NCCc1cccc([N+](=O)[O-])c1 + Br	exchange of bromine for amino	18.6	20.0
O=[N+]([O-])c1cccc(CCBr)c1 + O[N+](=O)[O-] = O=[N+]([O-])c1cccc(CCBr)c1[N+](=O)[O-] + O	nitration of the aromatic ring with nitric acid	-81.8	-74.1
O=[N+]([O-])c1cccc(CCBr)c1 + 3 [H][H] = Nc1cccc(CCBr)c1 + 2 O	reduction of the nitro group with hydrogen	-459.5	-448.9
O=[N+]([O-])c1cccc(CCBr)c1 + O[N+](=O)[O-] = O=[N+]([O-])c1cc(CCBr)cc([N+](=O)[O-])c1 + O	nitration of the aromatic ring with nitric acid	-114.9	-108.0